# Calculated proton affinities of C#CN(C#N)C1CCC1 (gas phase, 298.15 K, machine-learned potential, ±0.5 kcal/mol)

ion formed	atom	proton affinity (kcal/mol)
C#CN(C#[NH+])C1CCC1	N	197.9
C#C[NH+](C#N)C1CCC1	N	175.7